Tautomers (calculated, gas phase, 298.15 K, machine-learned potential, ±1.9 kJ/mol)

tautomer A: tautomer B; ΔH (A to B) (kJ/mol); ΔG (A to B) (kJ/mol)
CN(C)NC(=S)Nc1ccncc1: CN(C)N=C(S)Nc1ccncc1; 31; 30
CN(C)NC(=S)Nc1ccncc1: CN(C)NC(S)=Nc1ccncc1; 40; 38
CN(C)NC(=S)Nc1ccncc1: CN(C)NC(=S)N=c1cc[nH]cc1; 67; 66
CN(C)NC(=S)Nc1ccncc1: CN(C)N=C(S)N=c1cc[nH]cc1; 84; 82
CNC(=S)NC(=O)O: CNC(=S)N=C(O)O; 46; 48
CNC(=S)NC(=O)O: CNC(S)=NC(=O)O; 54; 53
CNC(=S)NC(=O)O: CN=C(S)NC(=O)O; 69; 67
CNC(=S)NC(=O)O: CN=C(S)N=C(O)O; 88; 89
CNC(=S)NOC(F)(F)F: CNC(S)=NOC(F)(F)F; 19; 18
CNC(=S)NOC(F)(F)F: CN=C(S)NOC(F)(F)F; 54; 52
COC(=O)NC(=S)NCN: COC(=O)N=C(S)NCN; 57; 55
COC(=O)NC(=S)NCN: COC(O)=NC(=S)NCN; 60; 59
COC(=O)NC(=S)NCN: COC(O)=NC(S)=NCN; 99; 98
COC(=O)NC(=S)NCN: COC(=O)NC(S)=NCN; 76; 72
COCNC(=S)NC(C)(C)C: COCNC(S)=NC(C)(C)C; 63; 62
COCNC(=S)NC(C)(C)C: COCN=C(S)NC(C)(C)C; 46; 45
COCNC(=S)NCl: COCN=C(S)NCl; 58; 57
COCNC(=S)NCl: COCNC(S)=NCl; 18; 16